## Computed binding of pairs of molecules (gas phase, best geometry found, against the relaxed molecules far apart, from a machine-learned potential, ±0.4 kJ/mol)

pair                       binding energy (kJ/mol)  closest contact
N/C=C/C=C/F with C1CCOC1   28                       H···O 2.07 Å
C/N=C/CC#N with CBr        20                       N···H 2.44 Å
NN1C=CCC1 with Clc1ccccc1  15                       H···C 2.66 Å
O=C(F)C1CC1 with Br        20                       O···H 2.00 Å
C#C[P@@H]C with FC(F)F     14                       H···F 2.70 Å
ClCl with O=S=O            8                        Cl···O 2.94 Å
CC#CCC#N with Nc1ccccc1    30                       N···H 2.55 Å
c1ccoc1 with N#Cc1ccccc1   17                       H···N 3.01 Å